## Tautomers, computed (gas phase, 298.15 K, ±0.6 kcal/mol)

| tautomer A | tautomer B | ΔH (A to B) (kcal/mol) | ΔG (A to B) (kcal/mol) |
| --- | --- | --- | --- |
| Nc1cccc(C(O)=NCCO)c1 | Nc1cccc(C(=O)NCCO)c1 | -12.9 | -13.0 |